Heats of reaction (computed, gas phase, 298.15 K, from a machine-learned potential, ±0.02 eV)

reaction,heat of reaction (eV)
CC(=O)C(C)=NO + CO → COC(C)(O)C(C)=NO,-0.346
C=C(C)C=NOC(C)=O + [H][H] → CC(=O)ON=CC(C)C,-1.096
CC=CCNC(C)=O + ClCl → CC=CC(Cl)NC(C)=O + Cl,-1.337
COCCC(=N)N + C → CCCOC + N=CN,0.356
NCC(=O)CS + C → CC(=O)CN + CS,0.097
OCC(O)Br + C → CCO + OCBr,0.427
CSCCC(C)C + C → CC + CCCCSC,0.183
CC(Cl)C=O + C#N → CC(Cl)C(O)C#N,-0.657